Bond lengths and angles of Brc1c[nH]c(Cc2ccccc2)n1 (calculated, isolated molecules, atoms numbered as in the SMILES, hydrogens last)

bond: length (Å)
Br1-C2: 1.866
C2:C3: 1.365
C3:N4: 1.376
N4:C5: 1.358
C5-C6: 1.497
C6-C7: 1.505
C7:C8: 1.394
C8:C9: 1.392
C9:C10: 1.390
C10:C11: 1.392
C11:C12: 1.389
C5:N13: 1.317
N13:C2: 1.364
C12:C7: 1.396

angle: value (degrees)
Br1-C2-C3: 126.4
Br1-C2-N13: 121.7
C3-C2-N13: 111.9
C2-C3-N4: 104.1
C3-N4-C5: 107.8
N4-C5-C6: 123.2
N4-C5-N13: 111.4
C6-C5-N13: 125.4
C5-C6-C7: 112.4
C6-C7-C8: 120.7
C6-C7-C12: 120.4
C8-C7-C12: 118.8
C7-C8-C9: 120.7
C8-C9-C10: 120.0